# Isomers, computed (gas phase, 298.15 K)

## C18H24F3NO2 (±0.3 kcal/mol)

isomer	enthalpy above the lowest of these (kcal/mol)
Cc1ccc([C@@H](C)N2CCCC[C@@H]3CCO[C@H]32)c(OC(F)(F)F)c1	2.8
Cc1ccc([C@@H](C)N2CCCC[C@H]3CCO[C@@H]32)c(OC(F)(F)F)c1	3.0
Cc1ccc([C@@H](C)N2CCCC[C@@H]3CCO[C@@H]32)c(OC(F)(F)F)c1	0.0
Cc1ccc([C@@H](C)N2CCCC[C@H]3CCO[C@H]32)c(OC(F)(F)F)c1	1.5

## C5H8N2O3S (±0.2 kcal/mol)

isomer	enthalpy above the lowest of these (kcal/mol)
CS(=O)(=O)C/C(CC#N)=N/O	0.7
CS(=O)(=O)C/C(CC#N)=N\O	0.0

## C8H12ClN (±0.2 kcal/mol)

isomer	enthalpy above the lowest of these (kcal/mol)
C#CCCN(C)/C=C/CCl	0.0
C#CCCN(C)/C=C\CCl	4.1

## C4H5F2N5O2 (±0.6 kcal/mol)

isomer	enthalpy above the lowest of these (kcal/mol)
ONC(F)(F)N(O)c1cncnn1	6.8
C/C(=N\O)N(c1nnon1)C(F)F	6.9
O=[N+]([O-])c1cn[nH]c1NNC(F)F	0.0

## C9H18N2 (±0.2 kcal/mol)

isomer	enthalpy above the lowest of these (kcal/mol)
CN(C)[C@@H]1C[C@@H]2NCCC[C@@H]21	0.7
CN(C)[C@@H]1C[C@H]2NCCC[C@H]12	8.8
CN(C)[C@@H]1C[C@@H]2NCCC[C@H]21	6.3
CN(C)[C@@H]1C[C@H]2NCCC[C@@H]12	0.0

## C8H9N (±0.4 kcal/mol)

isomer	enthalpy above the lowest of these (kcal/mol)
C#C/C=C/N(C)CC#C	92.9
C/C=C/c1ccncc1	4.5
C=Cc1ccc(N)cc1	0.0

## C10H14O3 (±0.2 kcal/mol)

isomer	enthalpy above the lowest of these (kcal/mol)
C=CC[C@@H](O)[C@@H](O)Cc1ccco1	0.0
C=CC[C@@H](O)[C@H](O)Cc1ccco1	0.0

## C6H16O3Si (±0.5 kcal/mol)

isomer	enthalpy above the lowest of these (kcal/mol)
COCCC([SiH3])(OC)OC	19.2
COC(C[SiH3])(CCO)OC	0.0